Relaxed molecules: calculated positions (nm); atoms in the order of the SMILES, hydrogens last

# CC(=O)N/C=C/C=C\C=C/F

Bonds of each atom but hydrogen, with their lengths:
C1: C2 0.1507, H12 0.1089, H13 0.1087, H14 0.1086
C2: C1 0.1507, O3 0.1214, N4 0.1374
O3: C2 0.1214
N4: C2 0.1374, C5 0.1389, H15 0.1004
C5: N4 0.1389, C6 0.1342, H16 0.1081
C6: C5 0.1342, C7 0.1444, H17 0.1084
C7: C6 0.1444, C8 0.1350, H18 0.1084
C8: C7 0.1350, C9 0.1449, H19 0.1081
C9: C8 0.1449, C10 0.1333, H20 0.1080
C10: C9 0.1333, F11 0.1343, H21 0.1078
F11: C10 0.1343

Double bonds: C2=O3, C5=C6, C7=C8, C9=C10

Angles: C1–C2–O3 123°, C1–C2–N4 115°, O3–C2–N4 122°, C2–N4–C5 123°, N4–C5–C6 124°, C5–C6–C7 122°, C6–C7–C8 126°, C7–C8–C9 125°, C8–C9–C10 124°, C9–C10–F11 122°

Positions:
C1 -0.3571 0.2619 0.0148
C2 -0.2716 0.1654 0.0928
O3 -0.2932 0.1374 0.2089
N4 -0.1653 0.1126 0.0235
C5 -0.0751 0.0241 0.0811
C6 0.0295 -0.0289 0.0158
C7 0.1203 -0.1213 0.0797
C8 0.2281 -0.1797 0.0232
C9 0.2726 -0.1589 -0.1131
C10 0.3791 -0.2182 -0.1670
F11 0.4549 -0.3042 -0.0970
H12 -0.3326 0.3632 0.0464
H13 -0.3427 0.2541 -0.0927
H14 -0.4613 0.2433 0.0393
H15 -0.1528 0.1387 -0.0726
H16 -0.0974 0.0015 0.1844
H17 0.0461 -0.0019 -0.0879
H18 0.0981 -0.1453 0.1830
H19 0.2870 -0.2477 0.0831
H20 0.2189 -0.0916 -0.1783
H21 0.4147 -0.2043 -0.2678

# C/N=C(\CCO)COc1ccccc1

Bonds of each atom but hydrogen, with their lengths:
C1: N2 0.1457, H15 0.1085, H16 0.1091, H17 0.1091
N2: C1 0.1457, C3 0.1271
C3: N2 0.1271, C4 0.1507, C7 0.1512
C4: C3 0.1507, C5 0.1516, H18 0.1086, H19 0.1093
C5: C4 0.1516, O6 0.1423, H20 0.1092, H21 0.1093
O6: C5 0.1423, H22 0.0959
C7: C3 0.1512, O8 0.1421, H23 0.1090, H24 0.1088
O8: C7 0.1421, C9 0.1365
C9: O8 0.1365, C10 0.1396, C14 0.1393
C10: C9 0.1396, C11 0.1386, H25 0.1081
C11: C10 0.1386, C12 0.1394, H26 0.1081
C12: C11 0.1394, C13 0.1387, H27 0.1080
C13: C12 0.1387, C14 0.1395, H28 0.1081
C14: C9 0.1393, C13 0.1395, H29 0.1078

Double bond: N2=C3
Aromatic bonds: C9:C10, C9:C14, C10:C11, C11:C12, C12:C13, C13:C14

Angles: C1–N2–C3 119°, N2–C3–C4 128°, N2–C3–C7 116°, C4–C3–C7 116°, C3–C4–C5 112°, C4–C5–O6 107°, C3–C7–O8 113°, C7–O8–C9 117°, O8–C9–C10 115°, O8–C9–C14 124°, C10–C9–C14 120°, C9–C10–C11 120°, C10–C11–C12 120°, C11–C12–C13 119°, C12–C13–C14 121°, C9–C14–C13 119°

Positions:
C1 0.1659 0.2443 0.1635
N2 0.0357 0.2098 0.1080
C3 -0.0020 0.0884 0.1087
C4 0.0757 -0.0317 0.1561
C5 0.0040 -0.1057 0.2673
O6 -0.0128 -0.0138 0.3746
C7 -0.1425 0.0621 0.0593
O8 -0.1544 -0.0586 -0.0147
C9 -0.0968 -0.0619 -0.1384
C10 -0.1069 -0.1836 -0.2060
C11 -0.0521 -0.1972 -0.3326
C12 0.0137 -0.0901 -0.3929
C13 0.0234 0.0304 -0.3249
C14 -0.0313 0.0459 -0.1975
H15 0.1789 0.3518 0.1569
H16 0.2469 0.1968 0.1079
H17 0.1736 0.2146 0.2682
H18 0.1744 -0.0023 0.1907
H19 0.0885 -0.1002 0.0719
H20 -0.0925 -0.1427 0.2321
H21 0.0641 -0.1914 0.2987
H22 -0.0584 -0.0582 0.4463
H23 -0.2084 0.0485 0.1450
H24 -0.1770 0.1481 0.0022
H25 -0.1586 -0.2654 -0.1579
H26 -0.0608 -0.2917 -0.3843
H27 0.0566 -0.1008 -0.4914
H28 0.0741 0.1143 -0.3705
H29 -0.0214 0.1403 -0.1463

# CC#Cc1ccc(CCl)cc1

Bonds of each atom but hydrogen, with their lengths:
C1: C2 0.1458, H12 0.1089, H13 0.1088, H14 0.1088
C2: C1 0.1458, C3 0.1209
C3: C2 0.1209, C4 0.1430
C4: C3 0.1430, C5 0.1398, C11 0.1399
C5: C4 0.1398, C6 0.1387, H15 0.1081
C6: C5 0.1387, C7 0.1394, H16 0.1082
C7: C6 0.1394, C8 0.1493, C10 0.1393
C8: C7 0.1493, Cl9 0.1799, H17 0.1085, H18 0.1085
Cl9: C8 0.1799
C10: C7 0.1393, C11 0.1387, H19 0.1082
C11: C4 0.1399, C10 0.1387, H20 0.1081

Triple bond: C2#C3
Aromatic bonds: C4:C5, C4:C11, C5:C6, C6:C7, C7:C10, C10:C11

Angles: C1–C2–C3 180°, C2–C3–C4 180°, C3–C4–C5 120°, C3–C4–C11 121°, C5–C4–C11 119°, C4–C5–C6 120°, C5–C6–C7 121°, C6–C7–C8 120°, C6–C7–C10 119°, C8–C7–C10 120°, C7–C8–Cl9 111°, C7–C10–C11 121°, C4–C11–C10 120°

Positions:
C1 -0.4014 -0.1762 0.1550
C2 -0.2751 -0.1220 0.1063
C3 -0.1703 -0.0770 0.0663
C4 -0.0463 -0.0232 0.0195
C5 0.0129 0.0854 0.0847
C6 0.1334 0.1371 0.0395
C7 0.1973 0.0817 -0.0713
C8 0.3265 0.1382 -0.1202
Cl9 0.2992 0.2686 -0.2411
C10 0.1383 -0.0264 -0.1364
C11 0.0178 -0.0786 -0.0918
H12 -0.3839 -0.2523 0.2309
H13 -0.4577 -0.2216 0.0737
H14 -0.4624 -0.0977 0.1991
H15 -0.0363 0.1286 0.1707
H16 0.1782 0.2215 0.0903
H17 0.3868 0.0631 -0.1702
H18 0.3837 0.1834 -0.0398
H19 0.1870 -0.0698 -0.2227
H20 -0.0275 -0.1627 -0.1424

# NCC1=C[C@@H]1[N+](=O)[O-]

Bonds of each atom but hydrogen, with their lengths:
N1: C2 0.1456, H9 0.1012, H10 0.1011
C2: N1 0.1456, C3 0.1486, H11 0.1090, H12 0.1090
C3: C2 0.1486, C4 0.1295, C5 0.1482
C4: C3 0.1295, C5 0.1476, H13 0.1073
C5: C3 0.1482, C4 0.1476, N6 0.1499, H14 0.1081
N6: C5 0.1499, O7 0.1221, O8 0.1220
O7: N6 0.1221
O8: N6 0.1220

Double bonds: C3=C4, N6=O7

Angles: N1–C2–C3 114°, C2–C3–C4 154°, C2–C3–C5 141°, C4–C3–C5 64°, C3–C4–C5 64°, C3–C5–C4 52°, C3–C5–N6 117°, C4–C5–N6 118°, C5–N6–O7 118°, C5–N6–O8 116°, O7–N6–O8 125°

Positions:
N1 -0.1342 0.1595 0.0063
C2 -0.1382 0.0418 -0.0793
C3 -0.0313 -0.0571 -0.0500
C4 0.0141 -0.1740 -0.0177
C5 0.1142 -0.0656 -0.0231
N6 0.1627 -0.0089 0.1069
O7 0.0869 -0.0107 0.2026
O8 0.2758 0.0369 0.1072
H9 -0.0507 0.2135 -0.0123
H10 -0.1296 0.1316 0.1034
H11 -0.1294 0.0740 -0.1831
H12 -0.2351 -0.0070 -0.0687
H13 0.0013 -0.2784 0.0035
H14 0.1936 -0.0557 -0.0958

# C#CC[C@@H](F)CC#CC

Bonds of each atom but hydrogen, with their lengths:
C1: C2 0.1205, H10 0.1062
C2: C1 0.1205, C3 0.1461
C3: C2 0.1461, C4 0.1520, H11 0.1089, H12 0.1092
C4: C3 0.1520, F5 0.1389, C6 0.1520, H13 0.1090
F5: C4 0.1389
C6: C4 0.1520, C7 0.1462, H14 0.1090, H15 0.1089
C7: C6 0.1462, C8 0.1207
C8: C7 0.1207, C9 0.1460
C9: C8 0.1460, H16 0.1089, H17 0.1089, H18 0.1087

Triple bonds: C1#C2, C7#C8

Angles: C1–C2–C3 179°, C2–C3–C4 113°, C3–C4–F5 109°, C3–C4–C6 114°, F5–C4–C6 108°, C4–C6–C7 111°, C6–C7–C8 178°, C7–C8–C9 179°

Positions:
C1 -0.2436 -0.0610 0.2224
C2 -0.1277 -0.0330 0.2052
C3 0.0129 -0.0003 0.1829
C4 0.0860 -0.1043 0.0995
F5 0.0885 -0.2241 0.1698
C6 0.0221 -0.1315 -0.0357
C7 0.0282 -0.0137 -0.1220
C8 0.0354 0.0856 -0.1902
C9 0.0427 0.2046 -0.2744
H10 -0.3457 -0.0851 0.2387
H11 0.0641 0.0091 0.2786
H12 0.0204 0.0957 0.1315
H13 0.1895 -0.0727 0.0863
H14 0.0748 -0.2149 -0.0821
H15 -0.0813 -0.1620 -0.0202
H16 0.1406 0.2127 -0.3214
H17 -0.0325 0.2005 -0.3530
H18 0.0255 0.2945 -0.2157

# O=C(O)/C=N/C(=O)CCCl

Bonds of each atom but hydrogen, with their lengths:
O1: C2 0.1199
C2: O1 0.1199, O3 0.1334, C4 0.1503
O3: C2 0.1334, H11 0.0971
C4: C2 0.1503, N5 0.1269, H12 0.1088
N5: C4 0.1269, C6 0.1425
C6: N5 0.1425, O7 0.1202, C8 0.1508
O7: C6 0.1202
C8: C6 0.1508, C9 0.1515, H13 0.1087, H14 0.1093
C9: C8 0.1515, Cl10 0.1787, H15 0.1085, H16 0.1085
Cl10: C9 0.1787

Double bonds: O1=C2, C4=N5, C6=O7

Angles: O1–C2–O3 124°, O1–C2–C4 122°, O3–C2–C4 115°, C2–C4–N5 119°, C4–N5–C6 118°, N5–C6–O7 122°, N5–C6–C8 114°, O7–C6–C8 124°, C6–C8–C9 114°, C8–C9–Cl10 111°

Positions:
O1 -0.0549 0.3329 0.1708
C2 -0.0299 0.2157 0.1732
O3 -0.0555 0.1369 0.2778
C4 0.0335 0.1458 0.0562
N5 0.0572 0.0214 0.0648
C6 0.1220 -0.0412 -0.0456
O7 0.2304 -0.0058 -0.0836
C8 0.0473 -0.1598 -0.1013
C9 -0.1021 -0.1373 -0.1129
Cl10 -0.1365 0.0039 -0.2168
H11 -0.0250 0.0477 0.2545
H12 0.0560 0.2070 -0.0309
H13 0.0913 -0.1837 -0.1978
H14 0.0646 -0.2438 -0.0336
H15 -0.1508 -0.2228 -0.1587
H16 -0.1474 -0.1172 -0.0164